**Geometry and vibrations of C1CC[C@H]2Cc3nnsc3C[C@@H]2CC1, C11H16N2S, computed (isolated molecules, Å, at the energy minimum)**

30
C11H16N2S
C -2.6212 -1.1704 0.0546
C -1.7605 -0.9847 -1.1942
C -0.3385 -1.5253 -1.0212
C 0.6867 -0.5488 -0.4350
C 1.3237 0.3007 -1.5380
C 2.2616 1.2989 -0.9423
N 3.2059 1.9539 -1.6818
N 3.9389 2.7610 -1.0022
S 3.4931 2.7608 0.6298
C 2.2655 1.6220 0.3900
C 1.3144 1.0450 1.3903
C 0.1416 0.3736 0.6667
C -0.7879 -0.3168 1.6675
C -2.2560 -0.2905 1.2452
H -3.6673 -0.9849 -0.1977
H -2.5589 -2.2214 0.3526
H -1.7422 0.0686 -1.4898
H -2.2380 -1.5203 -2.0159
H 0.0460 -1.8641 -1.9858
H -0.3925 -2.4172 -0.3928
H 1.4886 -1.1452 0.0169
H 0.5443 0.8154 -2.1083
H 1.8662 -0.3308 -2.2425
H 1.8295 0.3082 2.0137
H 0.9429 1.8222 2.0599
H -0.4294 1.1726 0.1783
H -0.7060 0.1985 2.6281
H -0.4536 -1.3440 1.8430
H -2.5198 0.7468 1.0170
H -2.8770 -0.5839 2.0939

Harmonic vibrations (cm^-1): 58, 89, 140, 194, 210, 245, 253, 301, 317, 341, 365, 380, 445, 488, 516, 532, 550, 572, 661, 675, 716, 767, 814, 830, 849, 862, 886, 923, 937, 968, 998, 1025, 1047, 1059, 1073, 1100, 1125, 1143, 1151, 1163, 1180, 1197, 1236, 1251, 1254, 1273, 1282, 1294, 1312, 1327, 1338, 1354, 1366, 1375, 1392, 1394, 1396, 1406, 1411, 1415, 1483, 1486, 1490, 1492, 1494, 1502, 1510, 1561, 2988, 3001, 3014, 3016, 3016, 3023, 3026, 3027, 3029, 3057, 3063, 3066, 3072, 3074, 3077, 3085
Zero-point energy: 681 kJ/mol
Entropy at 298.15 K (vibrations below 60 cm^-1 counted as 60): 443.7 J/(mol K)
Rotational constants (GHz): 1.537, 0.359, 0.308